Relaxed molecules: computed positions (Å); atoms in no particular order

Positions:
H1 0.432 -0.246 -2.803
C2 0.138 -0.401 -1.776
H3 -0.381 0.478 3.143
C4 -0.591 -1.656 -1.507
H5 1.049 2.331 1.073
O6 -0.737 -2.368 -2.644
C7 0.135 0.473 0.567
H8 0.988 1.400 -1.182
O9 -1.017 -2.043 -0.446
H10 -1.217 -3.170 -2.400
C11 0.177 1.380 2.835
C12 0.504 1.456 1.408
H13 -0.408 -0.385 0.939
O14 0.484 2.230 3.641
C15 0.447 0.522 -0.848

Bonds of each atom but hydrogen, with their lengths:
C2: H1 1.079, C4 1.476, C15 1.345
C4: C2 1.476, O6 1.349, O9 1.207
O6: C4 1.349, H10 0.966
C7: C12 1.345, H13 1.081, C15 1.450
O9: C4 1.207
C11: H3 1.104, C12 1.466, O14 1.211
C12: H5 1.084, C7 1.345, C11 1.466
O14: C11 1.211
C15: C2 1.345, C7 1.450, H8 1.084

Double bonds: C2=C15, C4=O9, C7=C12, C11=O14

SMILES: O=C/C=C/C=C\C(=O)O

Atoms in the order of the SMILES: O14, C11, C12, C7, C15, C2, C4, O9, O6


Positions:
C1 -1.845 2.515 1.499
H2 -0.640 0.162 0.868
H3 0.639 1.449 -1.658
H4 0.265 -1.755 0.450
C5 1.016 -0.558 -1.228
H6 -2.007 1.659 2.150
H7 0.877 -3.984 0.642
H8 1.641 -0.638 -2.109
C9 0.881 -1.766 -0.441
C10 -0.419 0.947 0.154
H11 2.127 -2.972 -1.668
H12 -2.816 2.867 1.148
C13 -0.956 2.160 0.353
C14 1.500 -2.902 -0.791
C15 0.443 0.636 -0.969
H16 -0.735 2.946 -0.362
O17 1.441 -4.086 -0.129
H18 -1.413 3.321 2.094

Bonds of each atom but hydrogen, with their lengths:
C1: H6 1.088, H12 1.091, C13 1.493, H18 1.091
C5: H8 1.083, C9 1.448, C15 1.349
C9: H4 1.083, C5 1.448, C14 1.340
C10: H2 1.084, C13 1.341, C15 1.449
C13: C1 1.493, C10 1.341, H16 1.085
C14: C9 1.340, H11 1.080, O17 1.358
C15: H3 1.084, C5 1.349, C10 1.449
O17: H7 0.961, C14 1.358

Double bonds: C5=C15, C9=C14, C10=C13

SMILES: C/C=C/C=C\C=C\O

Atoms in the order of the SMILES: C1, C13, C10, C15, C5, C9, C14, O17


Positions:
H1 2.343 0.108 -2.829
H2 2.809 -0.969 -1.523
C3 1.962 -0.411 -1.946
H4 -2.341 0.747 3.618
O5 -0.156 -1.523 -1.942
H6 -1.723 2.140 2.573
C7 -1.723 0.234 1.669
C8 0.953 -1.429 -2.404
H9 -1.948 -0.816 1.817
Si10 0.695 0.205 0.378
C11 -1.938 1.084 2.675
H12 -1.239 1.675 0.160
H13 1.332 1.083 1.378
H14 1.304 -2.110 -3.200
O15 1.454 0.527 -1.055
H16 -1.594 0.058 -0.468
H17 0.935 -1.206 0.750
C18 -1.126 0.605 0.349

Bonds of each atom but hydrogen, with their lengths:
C3: H1 1.093, H2 1.099, C8 1.505, O15 1.390
O5: C8 1.205
C7: H9 1.084, C11 1.334, C18 1.495
C8: C3 1.505, O5 1.205, H14 1.105
Si10: H13 1.475, O15 1.653, H17 1.479, C18 1.865
C11: H4 1.079, H6 1.082, C7 1.334
O15: C3 1.390, Si10 1.653
C18: C7 1.495, Si10 1.865, H12 1.092, H16 1.089

Double bonds: O5=C8, C7=C11

SMILES: C=CC[SiH2]OCC=O

Atoms in the order of the SMILES: C11, C7, C18, Si10, O15, C3, C8, O5


Positions:
C1 -1.371 0.903 3.489
H2 1.181 2.287 -3.994
H3 -1.803 -1.665 0.644
H4 1.390 -0.764 -2.207
C5 0.442 1.540 -4.246
C6 1.938 1.193 -1.852
H7 3.151 -0.905 0.480
C8 1.152 -1.549 0.327
C9 -0.410 0.807 2.488
C10 2.468 -1.741 0.391
C11 0.212 0.491 -3.461
H12 1.268 0.546 0.577
H13 -1.247 1.624 4.285
N14 2.749 1.978 -1.597
H15 -0.535 -0.242 -3.739
H16 0.490 -2.406 0.240
H17 -0.632 1.118 -0.927
H18 -0.109 1.668 -5.167
H19 -3.498 -1.498 2.413
H20 2.895 -2.733 0.362
C21 -0.548 -0.112 1.451
C22 -0.126 0.153 -1.000
C23 0.894 0.209 -2.149
H24 0.457 1.455 2.509
C25 -2.634 -0.850 2.437
C26 -2.486 0.075 3.467
C27 -1.672 -0.941 1.438
H28 -0.883 -0.589 -1.263
C29 0.497 -0.197 0.360
H30 -3.233 0.146 4.243

Bonds of each atom but hydrogen, with their lengths:
C1: C9 1.391, H13 1.081, C26 1.389
C5: H2 1.081, C11 1.330, H18 1.081
C6: N14 1.157, C23 1.465
C8: C10 1.331, H16 1.086, C29 1.503
C9: C1 1.391, C21 1.392, H24 1.083
C10: H7 1.083, C8 1.331, H20 1.080
C11: C5 1.330, H15 1.083, C23 1.505
N14: C6 1.157
C21: C9 1.392, C27 1.397, C29 1.513
C22: H17 1.092, C23 1.537, H28 1.092, C29 1.536
C23: H4 1.094, C6 1.465, C11 1.505, C22 1.537
C25: H19 1.080, C26 1.392, C27 1.390
C26: C1 1.389, C25 1.392, H30 1.079
C27: H3 1.082, C21 1.397, C25 1.390
C29: C8 1.503, H12 1.093, C21 1.513, C22 1.536

Double bonds: C5=C11, C8=C10
Triple bond: C6#N14
Aromatic bonds: C1:C9, C1:C26, C9:C21, C21:C27, C25:C26, C25:C27

SMILES: C=C[C@@H](C#N)C[C@H](C=C)c1ccccc1

Atoms in the order of the SMILES: C5, C11, C23, C6, N14, C22, C29, C8, C10, C21, C27, C25, C26, C1, C9


Positions:
H1 2.561 0.440 1.464
C2 -3.299 -0.566 1.488
H3 -1.871 -3.807 -1.491
C4 -1.704 -3.860 -0.417
C5 2.289 0.884 0.516
C6 2.915 1.860 -1.586
C7 -0.078 0.629 1.158
H8 -3.884 -0.852 2.359
C9 -2.754 -1.737 0.804
H10 0.281 0.180 2.088
H11 -2.159 -4.777 -0.047
N12 -1.323 0.771 0.932
C13 3.279 1.285 -0.369
H14 -0.462 1.746 -1.264
O15 -2.138 0.803 3.083
H16 -0.632 -3.918 -0.243
C17 0.943 1.054 0.196
N18 4.754 2.621 -3.247
C19 0.586 1.627 -1.029
C20 1.565 2.030 -1.918
H21 1.301 2.475 -2.864
H22 4.324 1.159 -0.126
C23 -2.205 0.375 1.957
H24 -3.942 -0.006 0.807
C25 3.931 2.280 -2.507
C26 -2.273 -2.695 0.253

Bonds of each atom but hydrogen, with their lengths:
C2: H8 1.088, C9 1.462, C23 1.517, H24 1.091
C4: H3 1.088, H11 1.088, H16 1.088, C26 1.459
C5: H1 1.082, C13 1.387, C17 1.394
C6: C13 1.394, C20 1.401, C25 1.434
C7: H10 1.093, N12 1.273, C17 1.466
C9: C2 1.462, C26 1.205
N12: C7 1.273, C23 1.409
C13: C5 1.387, C6 1.394, H22 1.080
O15: C23 1.206
C17: C5 1.394, C7 1.466, C19 1.399
N18: C25 1.158
C19: H14 1.081, C17 1.399, C20 1.382
C20: C6 1.401, C19 1.382, H21 1.078
C23: C2 1.517, N12 1.409, O15 1.206
C25: C6 1.434, N18 1.158
C26: C4 1.459, C9 1.205

Double bonds: C7=N12, O15=C23
Triple bonds: C9#C26, N18#C25
Aromatic bonds: C5:C13, C5:C17, C6:C13, C6:C20, C17:C19, C19:C20

SMILES: CC#CCC(=O)/N=C/c1ccc(C#N)cc1

Atoms in the order of the SMILES: C4, C26, C9, C2, C23, O15, N12, C7, C17, C19, C20, C6, C25, N18, C13, C5


Positions:
H1 1.810 1.940 -0.603
C2 1.266 1.731 0.309
H3 1.577 3.817 1.024
H4 -0.538 1.549 -1.744
H5 -0.315 -1.319 -2.181
C6 -1.749 -0.118 -1.063
H7 1.786 1.008 2.333
H8 0.231 2.926 1.866
C9 1.143 2.865 1.290
H10 0.769 -3.194 0.295
H11 -2.376 -0.086 -1.951
O12 -1.218 -2.613 0.803
C13 2.074 1.716 1.571
H14 -1.616 1.981 -0.419
H15 -2.389 -0.331 -0.205
C16 -0.267 -3.451 0.125
H17 3.136 1.893 1.494
O18 1.608 -1.110 -0.259
H19 -0.332 0.588 1.134
H20 -1.972 -2.941 -1.142
H21 -0.519 -4.503 0.124
C22 -0.655 -1.194 -1.148
C23 -1.114 -2.524 -0.621
C24 0.124 0.776 0.153
C25 0.522 -0.596 -0.372
C26 -0.987 1.187 -0.815

Bonds of each atom but hydrogen, with their lengths:
C2: H1 1.082, C9 1.504, C13 1.499, C24 1.497
C6: H11 1.088, H15 1.091, C22 1.537, C26 1.531
C9: C2 1.504, H3 1.080, H8 1.080, C13 1.505
O12: C16 1.437, C23 1.431
C13: C2 1.499, H7 1.079, C9 1.505, H17 1.079
C16: H10 1.081, O12 1.437, H21 1.082, C23 1.461
O18: C25 1.207
C22: H5 1.095, C6 1.537, C23 1.502, C25 1.531
C23: O12 1.431, C16 1.461, H20 1.087, C22 1.502
C24: C2 1.497, H19 1.098, C25 1.522, C26 1.530
C25: O18 1.207, C22 1.531, C24 1.522
C26: H4 1.093, C6 1.531, H14 1.088, C24 1.530

Double bond: O18=C25

SMILES: O=C1[C@@H](C2CC2)CC[C@@H]1[C@H]1CO1

Atoms in the order of the SMILES: O18, C25, C24, C2, C9, C13, C26, C6, C22, C23, C16, O12


Positions:
C1 -0.672 0.345 1.655
C2 -0.084 0.797 0.335
H3 1.484 -0.603 -3.641
C4 0.521 -0.366 -0.439
N5 -1.757 -0.611 1.370
O6 0.889 1.763 0.660
N7 1.106 -0.854 -2.746
H8 -0.219 -1.156 -0.569
H9 1.308 1.995 -0.180
N10 -2.367 -0.994 2.369
H11 0.107 -0.125 2.260
O12 1.447 1.232 -1.973
C13 1.059 0.089 -1.778
H14 1.356 -0.776 0.135
H15 -1.052 1.216 2.188
H16 0.759 -1.780 -2.594
H17 -0.886 1.241 -0.267
N18 -2.997 -1.414 3.215

Bonds of each atom but hydrogen, with their lengths:
C1: C2 1.514, N5 1.474, H11 1.093, H15 1.090
C2: C1 1.514, C4 1.522, O6 1.409, H17 1.097
C4: C2 1.522, H8 1.090, C13 1.513, H14 1.093
N5: C1 1.474, N10 1.232
O6: C2 1.409, H9 0.967
N7: H3 1.003, C13 1.352, H16 1.000
N10: N5 1.232, N18 1.135
O12: C13 1.223
C13: C4 1.513, N7 1.352, O12 1.223
N18: N10 1.135

Double bonds: N5=N10, N10=N18, O12=C13

SMILES: [N-]=[N+]=NC[C@@H](O)CC(N)=O

Atoms in the order of the SMILES: N18, N10, N5, C1, C2, O6, C4, C13, N7, O12


Positions:
O1 -1.961 0.598 -0.193
H2 -0.331 -1.898 2.353
N3 0.136 1.332 0.246
H4 -0.544 1.853 -3.841
C5 1.044 1.405 -2.601
H6 2.123 -2.022 1.721
H7 -0.970 3.161 1.609
H8 0.056 -0.308 -0.960
C9 -0.038 -2.017 1.306
H10 -2.396 3.144 0.555
H11 -2.360 2.122 1.985
H12 -0.742 -1.426 0.720
H13 0.549 -4.097 1.508
H14 2.797 -0.218 0.310
O15 1.654 0.893 -1.494
H16 1.787 1.827 -3.260
C17 -0.254 1.414 -2.899
H18 0.697 1.977 0.773
C19 -1.751 2.535 1.185
C20 1.361 -1.506 1.145
C21 -0.142 -3.491 0.922
H22 0.099 -3.632 -0.131
C23 1.753 -0.502 0.360
C24 -1.218 1.398 0.351
H25 -1.150 -3.867 1.093
C26 0.829 0.309 -0.502
H27 -1.027 1.012 -2.262

Bonds of each atom but hydrogen, with their lengths:
O1: C24 1.220
N3: H18 1.004, C24 1.360, C26 1.444
C5: O15 1.364, H16 1.079, C17 1.332
C9: H2 1.094, H12 1.090, C20 1.498, C21 1.527
O15: C5 1.364, C26 1.416
C17: H4 1.079, C5 1.332, H27 1.079
C19: H7 1.087, H10 1.088, H11 1.087, C24 1.507
C20: H6 1.086, C9 1.498, C23 1.333
C21: C9 1.527, H13 1.090, H22 1.089, H25 1.089
C23: H14 1.083, C20 1.333, C26 1.502
C24: O1 1.220, N3 1.360, C19 1.507
C26: N3 1.444, H8 1.090, O15 1.416, C23 1.502

Double bonds: O1=C24, C5=C17, C20=C23

SMILES: C=CO[C@@H](/C=C\CC)NC(C)=O

Atoms in the order of the SMILES: C17, C5, O15, C26, C23, C20, C9, C21, N3, C24, C19, O1